Bond lengths and angles of CC[C@@](CNC(C)=O)(NCO)C1CCCC1 (computed, gas phase, atoms numbered as in the SMILES, hydrogens last)

bond: length (Å)
- C1-C2: 1.526
- C2-C3: 1.538
- C3-C4: 1.547
- C4-N5: 1.453
- N5-C6: 1.350
- C6-C7: 1.508
- C6=O8: 1.226
- C3-N9: 1.465
- N9-C10: 1.444
- C10-O11: 1.413
- C3-C12: 1.546
- C12-C13: 1.558
- C13-C14: 1.540
- C14-C15: 1.526
- C15-C16: 1.523
- C16-C12: 1.535

angle: value (degrees)
- C1-C2-C3: 115.7
- C2-C3-C4: 107.3
- C2-C3-N9: 108.9
- C2-C3-C12: 110.0
- C4-C3-N9: 111.8
- C4-C3-C12: 110.7
- N9-C3-C12: 108.1
- C3-C4-N5: 114.9
- C4-N5-C6: 124.5
- N5-C6-C7: 115.7
- N5-C6-O8: 123.5
- C7-C6-O8: 120.8
- C3-N9-C10: 119.9
- N9-C10-O11: 116.9